Computed proton affinities (isolated molecules, 298.15 K, from a machine-learned potential, ±0.02 eV)

**NCc1cc(C(F)(F)F)n[nH]1**

ion formed: atom, proton affinity (eV)
- NCc1cc(C(F)(F)F)[nH+][nH]1: N, 9.219
- [NH3+]Cc1cc(C(F)(F)F)n[nH]1: N, 8.861

**COC(=O)c1oc(C#N)cc1OC**

- COC(=[OH+])c1oc(C#N)cc1OC: O, 8.971
- COc1cc(C#N)oc1C(=O)[OH+]C: O, 8.023

**CCN1CCOC(C(C)(C)C)C1**

- CC[NH+]1CCOC(C(C)(C)C)C1: N, 10.023
- CCN1CC[OH+]C(C(C)(C)C)C1: O, 8.794

**NNC1CCCC1C(=O)O**

- N[NH2+]C1CCCC1C(=O)O: N, 9.838
- [NH3+]NC1CCCC1C(=O)O: N, 9.814

**CC(=O)NCC(C(=O)NCC#N)C(C)C**

- CC(=[OH+])NCC(C(=O)NCC#N)C(C)C: O, 9.640
- CC(=O)NCC(C(=[OH+])NCC#N)C(C)C: O, 9.525

**C#CCNC(=S)NCC(=O)O**

- C#CCNC(=[SH+])NCC(=O)O: S, 9.588

**c1coc(-c2ccno2)c1**

- c1coc(-c2cc[nH+]o2)c1: N, 9.104